# Reaction thermochemistry, computed (isolated molecules, 298.15 K, machine-learned potential, ±3 kJ/mol)

reaction                                                                           type                                                            heat of reaction (kJ/mol)  Gibbs energy of reaction (kJ/mol)
COC(O)(C[SiH3])c1ccc(Cl)o1 + Cl ⇌ COC(O)(C[SiH3])c1ccco1 + ClCl                    reverse of the chlorination of the aromatic ring                111.1                      108.8
COC(O)(C[SiH3])c1occc1[N+](=O)[O-] + O ⇌ COC(O)(C[SiH3])c1ccco1 + O[N+](=O)[O-]    reverse of the nitration of the aromatic ring with nitric acid  108.1                      98.2
COC(O)(C[SiH3])c1cc([N+](=O)[O-])co1 + O ⇌ COC(O)(C[SiH3])c1ccco1 + O[N+](=O)[O-]  reverse of the nitration of the aromatic ring with nitric acid  113.4                      107.0
COC(C)(O)c1ccco1 + C[SiH3] ⇌ COC(O)(C[SiH3])c1ccco1 + C                            reverse of the exchange of groups with methane                  -3.3                       3.5